Geometry (computed, gas phase, Å, at the energy minimum):

**FC(F)[C@H]1C[C@@H]1/C=C/Cl, C6H7ClF2**

16
FC(F)[C@H]1C[C@@H]1/C=C/Cl C6H7ClF2
H -1.06 2.57 1.41
H 1.54 0.81 -0.80
F -0.34 1.11 2.55
C 1.06 0.64 0.15
C 0.13 -0.53 0.30
C -0.42 0.86 0.22
H -0.92 1.14 -0.70
H 1.68 -1.18 -1.90
C -1.03 1.48 1.44
H -1.06 -2.01 -0.81
H 0.10 -0.97 1.28
Cl 0.39 -2.74 -3.13
C 0.72 -1.66 -1.82
C -0.13 -1.47 -0.82
H 1.64 0.91 1.02
F -2.31 1.04 1.60

Rotational constants (GHz): 3.994, 0.485, 0.456

**F[C@H]1C[C@H]1/C=C\c1ccc(C(F)(F)F)cc1, C12H10F4**

26
F[C@H]1C[C@H]1/C=C\c1ccc(C(F)(F)F)cc1 C12H10F4
C -0.16 0.86 -0.13
F -2.72 2.46 -2.94
H 2.17 -1.69 2.19
C -0.71 1.34 -2.42
C 0.03 -1.29 2.14
F 0.81 -2.91 3.80
H -1.76 2.15 -0.73
C 0.89 0.02 -0.54
C 1.76 -0.68 0.42
H -1.16 -2.76 3.32
H 0.53 0.41 -3.90
C 1.40 -1.22 1.59
H 1.95 -0.74 -2.24
H -0.77 -1.19 1.42
H 0.63 -0.35 4.06
C 0.34 0.53 -2.85
C -0.95 1.51 -1.06
F -0.91 3.18 -3.87
H -0.33 1.02 0.92
C -0.24 -2.19 3.29
C -1.53 2.07 -3.43
H -1.17 -0.23 3.73
C -0.24 -0.73 3.54
F -1.77 1.32 -4.51
C 1.13 -0.11 -1.91
H 2.79 -0.78 0.12

Rotational constants (GHz): 1.462, 0.191, 0.179